# Conformers, calculated (gas phase, atoms numbered as in the SMILES, hydrogens last, ±0.004 eV)

## CC(=O)N/C=C\C(=O)CC=O

conformer	shape	energy above the lowest (eV)
1	C1-C2-N4-C5 177°; C2-N4-C5-C6 179°; C5-C6-C7-O8 1°; C6-C7-C9-C10 -117°; C7-C9-C10-O11 135°; hydrogen bond N4-H···O8 1.92 Å	0.000
2	C1-C2-N4-C5 178°; C2-N4-C5-C6 179°; C5-C6-C7-O8 0°; C6-C7-C9-C10 114°; C7-C9-C10-O11 -132°; hydrogen bond N4-H···O8 1.91 Å	0.001
3	C1-C2-N4-C5 -180°; C2-N4-C5-C6 -179°; C5-C6-C7-O8 0°; C6-C7-C9-C10 73°; C7-C9-C10-O11 -3°; hydrogen bond N4-H···O8 1.92 Å	0.046
4	C1-C2-N4-C5 -178°; C2-N4-C5-C6 180°; C5-C6-C7-O8 2°; C6-C7-C9-C10 68°; C7-C9-C10-O11 125°; hydrogen bond N4-H···O8 1.92 Å	0.053
5	C1-C2-N4-C5 0°; C2-N4-C5-C6 180°; C5-C6-C7-O8 1°; C6-C7-C9-C10 -117°; C7-C9-C10-O11 133°; hydrogen bond N4-H···O8 1.95 Å	0.132

## CC(=O)N/C=C/C(=O)CCl

conformer	shape	energy above the lowest (eV)
1	C1-C2-N4-C5 -1°; C2-N4-C5-C6 -179°; C5-C6-C7-O8 2°; C6-C7-C9-Cl10 41°	0.000
2	C1-C2-N4-C5 -178°; C2-N4-C5-C6 -180°; C5-C6-C7-O8 3°; C6-C7-C9-Cl10 41°	0.001
3	C1-C2-N4-C5 178°; C2-N4-C5-C6 2°; C5-C6-C7-O8 3°; C6-C7-C9-Cl10 53°	0.043
4	C1-C2-N4-C5 -179°; C2-N4-C5-C6 -180°; C5-C6-C7-O8 180°; C6-C7-C9-Cl10 -179°	0.053
5	C1-C2-N4-C5 1°; C2-N4-C5-C6 178°; C5-C6-C7-O8 -178°; C6-C7-C9-Cl10 66°	0.053